Calculated reaction enthalpies from bond strengths (isolated molecules, 298.15 K, bond dissociation enthalpies in kJ/mol, ±3 kJ/mol)

COc1ccccc1Cc1ccccc1 + hydrogen, [H][H] → methanol, CO + benzylbenzene, c1ccc(Cc2ccccc2)cc1; broken O-C in COc1ccccc1Cc1ccccc1 427.7, H-H in hydrogen, [H][H] 435.4; formed O-H in methanol, CO 438.1, C-H in benzylbenzene, c1ccc(Cc2ccccc2)cc1 471.0; ΔH 863.1 - 909.1 = -46.0 kJ/mol